**Conformers (computed, isolated molecules, atoms numbered as in the SMILES, hydrogens last, machine-learned potential, ±0.4 kJ/mol)**

C1CC(NC[C@@H]2CCNCC[C@H]3CCCC[C@H]32)C1:

{"conformer": "1", "shape": "C2-C3-N4-C5 -83°; C3-N4-C5-C6 172°; N4-C5-C6-C7 -72°; C11 on C12 axial; C6 on C17 equatorial", "energy_above_the_lowest_kj_per_mol": 0.00}
{"conformer": "2", "shape": "C2-C3-N4-C5 43°; C3-N4-C5-C6 180°; N4-C5-C6-C7 69°; C11 on C12 equatorial; C6 on C17 axial", "energy_above_the_lowest_kj_per_mol": 7.32}
{"conformer": "3", "shape": "C2-C3-N4-C5 -68°; C3-N4-C5-C6 179°; N4-C5-C6-C7 65°; C11 on C12 equatorial; C6 on C17 axial", "energy_above_the_lowest_kj_per_mol": 7.72}
{"conformer": "4", "shape": "C2-C3-N4-C5 -71°; C3-N4-C5-C6 173°; N4-C5-C6-C7 -69°; C11 on C12 axial; C6 on C17 equatorial", "energy_above_the_lowest_kj_per_mol": 8.10}
{"conformer": "5", "shape": "C2-C3-N4-C5 179°; C3-N4-C5-C6 -175°; N4-C5-C6-C7 66°; C11 on C12 equatorial; C6 on C17 axial", "energy_above_the_lowest_kj_per_mol": 9.69}

C1CC(O[C@@H]2C[C@H]3CCCN[C@@H]3N2)C1:

{"conformer": "1", "shape": "C2-C3-O4-C5 81°; C3-O4-C5-C6 -168°; C6 on C7 equatorial; N13 on C12 equatorial", "energy_above_the_lowest_kj_per_mol": 0.00}
{"conformer": "2", "shape": "C2-C3-O4-C5 -175°; C3-O4-C5-C6 -91°; C6 on C7 equatorial; N13 on C12 equatorial", "energy_above_the_lowest_kj_per_mol": 0.49}
{"conformer": "3", "shape": "C2-C3-O4-C5 -169°; C3-O4-C5-C6 -145°; C6 on C7 equatorial; N13 on C12 equatorial", "energy_above_the_lowest_kj_per_mol": 2.19}
{"conformer": "4", "shape": "C2-C3-O4-C5 -81°; C3-O4-C5-C6 -89°; C6 on C7 equatorial; N13 on C12 equatorial", "energy_above_the_lowest_kj_per_mol": 5.05}
{"conformer": "5", "shape": "C2-C3-O4-C5 98°; C3-O4-C5-C6 65°; C6 on C7 equatorial; N13 on C12 equatorial", "energy_above_the_lowest_kj_per_mol": 6.45}

C1CC(O[C@@H]2C[C@H]3CCCN[C@H]3N2)C1:

{"conformer": "1", "shape": "C2-C3-O4-C5 -86°; C3-O4-C5-C6 -178°; C6 on C7 axial; N13 on C12 equatorial", "energy_above_the_lowest_kj_per_mol": 0.00}
{"conformer": "2", "shape": "C2-C3-O4-C5 -170°; C3-O4-C5-C6 -82°; C6 on C7 axial; N13 on C12 equatorial", "energy_above_the_lowest_kj_per_mol": 6.36}
{"conformer": "3", "shape": "C2-C3-O4-C5 77°; C3-O4-C5-C6 180°", "energy_above_the_lowest_kj_per_mol": 10.79}
{"conformer": "4", "shape": "C2-C3-O4-C5 45°; C3-O4-C5-C6 -90°; C6 on C7 axial; N13 on C12 equatorial", "energy_above_the_lowest_kj_per_mol": 14.39}
{"conformer": "5", "shape": "C2-C3-O4-C5 179°; C3-O4-C5-C6 -179°", "energy_above_the_lowest_kj_per_mol": 14.73}